Distorted molecules: calculated positions (Å), displacements from the relaxed shape (Å), forces (meV/Å, ±9) and work on the way back, half of force times distance (meV); atoms in the order of the SMILES, hydrogens last

# N[C@](O)(CCl)Cc1ccc(Cl)cc1

atom,x (Å),y (Å),z (Å),dx (Å),dy (Å),dz (Å),Fx (meV/Å),Fy (meV/Å),Fz (meV/Å),work (meV)
N1,1.903,0.835,-0.152,0.048,0.028,0.123,-1793,3274,-4514,275
C2,0.889,0.858,-1.283,0.108,-0.004,-0.054,-3702,-2134,3862,300
O3,0.644,-0.368,-2.056,-0.020,-0.076,-0.002,3620,1733,-509,102
C4,0.859,2.018,-2.027,-0.095,-0.083,0.072,2656,6175,-3429,506
Cl5,2.462,2.089,-3.270,0.033,0.111,-0.167,-764,-342,880,105
C6,-0.625,1.124,-0.532,-0.064,0.143,-0.035,704,-3725,579,299
C7,-0.736,-0.085,0.486,0.055,0.035,-0.013,-2123,-1487,-6006,45
C8,-1.191,-1.469,0.142,0.049,-0.093,0.055,342,4899,-5747,377
C9,-1.445,-2.441,0.951,-0.002,-0.042,-0.054,-1001,-1902,3897,64
C10,-1.327,-1.938,2.357,-0.135,0.225,0.008,286,-7584,-958,876
Cl11,-1.450,-3.440,3.476,0.000,-0.009,-0.024,-176,1508,-458,1
C12,-0.621,-0.917,2.755,0.121,0.009,-0.032,-1238,2943,1973,93
C13,-0.624,0.125,1.718,-0.081,0.038,-0.137,3760,3826,9838,753
H14,1.589,0.057,0.277,-0.191,0.095,-0.001,-7,-3467,2135,165
H15,2.701,0.752,-0.739,-0.050,-0.048,0.006,1590,-675,457,22
H16,1.507,-0.377,-2.642,0.048,-0.036,-0.046,-2482,-283,1297,84
H17,1.178,3.005,-1.374,0.119,0.014,0.114,-1418,-2594,-1755,203
H18,0.123,2.154,-2.893,0.005,-0.042,-0.108,742,-276,1972,99
H19,-0.674,1.998,0.149,-0.091,0.054,0.137,67,-182,-1230,92
H20,-1.428,0.929,-1.303,-0.080,-0.042,-0.051,904,965,784,76
H21,-1.453,-1.428,-0.938,-0.031,0.128,0.025,587,-1117,608,73
H22,-1.711,-3.533,0.686,0.083,-0.164,0.001,185,2276,615,179
H23,-0.526,-0.786,3.913,0.029,-0.025,0.076,260,221,-2538,95
H24,-0.247,1.153,2.228,-0.057,0.099,0.038,-1002,-2054,-1753,106

Sum of the work: 4993 meV. Energy above the relaxed shape: 5285 meV

# O=C[C@H](CC(=O)O)c1ccccc1

atom,x (Å),y (Å),z (Å),dx (Å),dy (Å),dz (Å),Fx (meV/Å),Fy (meV/Å),Fz (meV/Å),work (meV)
O1,0.677,1.544,2.349,0.000,0.000,0.000,-5,-8,-4,0
C2,1.170,1.100,1.341,0.000,0.000,0.000,24,-8,9,0
C3,0.406,0.880,0.053,0.000,0.000,0.000,1,30,13,0
C4,-0.983,1.490,0.136,0.000,0.000,0.000,-8,-1,-21,0
C5,-0.924,2.991,0.224,0.000,0.000,0.000,58,13,-7,0
O6,0.035,3.667,-0.045,0.000,0.000,0.000,-31,-19,1,0
O7,-2.101,3.514,0.610,0.000,0.000,0.000,-20,45,7,0
C8,0.373,-0.602,-0.242,0.000,0.000,0.000,-5,-34,4,0
C9,0.884,-1.104,-1.437,0.000,0.000,0.000,171,347,-252,0
C10,0.842,-2.467,-1.710,0.000,0.000,0.000,724,2134,-958,0
C11,0.291,-3.239,-0.764,0.003,0.106,0.021,-212,-6690,-1321,369
C12,-0.219,-2.854,0.414,0.000,0.000,0.000,-609,1663,1710,0
C13,-0.175,-1.491,0.685,0.000,0.000,0.000,-126,233,330,0
H14,2.230,0.791,1.316,0.000,0.000,0.000,-17,8,-2,0
H15,0.974,1.379,-0.735,0.000,0.000,0.000,3,2,1,0
H16,-1.559,1.234,-0.755,0.000,0.000,0.000,-3,1,6,0
H17,-1.533,1.112,0.996,0.000,0.000,0.000,-2,2,2,0
H18,-1.981,4.473,0.621,0.000,0.000,0.000,-2,-37,2,0
H19,1.315,-0.421,-2.158,0.000,0.000,0.000,0,59,13,0
H20,1.241,-2.842,-2.642,0.000,0.000,0.000,-81,-155,123,0
H21,0.254,-4.404,-0.994,0.000,0.000,0.000,76,2459,483,0
H22,-0.647,-3.531,1.140,0.000,0.000,0.000,68,-111,-167,0
H23,-0.564,-1.116,1.623,0.000,0.000,0.000,-3,66,27,0

Sum of the work: 369 meV. Energy above the relaxed shape: 384 meV

# O=C(COC(F)(F)F)O/N=C\c1ccc(F)cc1

atom,x (Å),y (Å),z (Å),dx (Å),dy (Å),dz (Å),Fx (meV/Å),Fy (meV/Å),Fz (meV/Å),work (meV)
O1,-2.720,0.247,-1.908,-0.135,0.069,-0.323,3824,-1874,8781,1741
C2,-2.134,-0.049,-0.507,0.000,0.000,0.000,-1714,1489,-7096,0
C3,-2.949,-0.317,0.745,0.000,0.000,0.000,-385,166,-806,0
O4,-4.331,-0.298,0.423,0.000,0.000,0.000,39,-107,127,0
C5,-4.961,0.855,0.690,0.000,0.000,0.000,-39,185,-134,0
F6,-4.352,1.915,0.155,0.000,0.000,0.000,-32,-65,64,0
F7,-5.038,1.090,2.008,0.000,0.000,0.000,16,-14,34,0
F8,-6.186,0.777,0.212,0.000,0.000,0.000,36,-23,28,0
O9,-0.775,-0.097,-0.364,0.000,0.000,0.000,-1761,265,-1162,0
N10,-0.382,-0.368,0.965,0.000,0.000,0.000,-132,-90,412,0
C11,0.892,-0.433,1.086,0.000,0.000,0.000,130,34,-184,0
C12,2.007,-0.287,0.150,0.000,0.000,0.000,-43,3,11,0
C13,1.907,0.041,-1.211,0.000,0.000,0.000,-13,4,-16,0
C14,3.050,0.152,-1.988,0.000,0.000,0.000,-58,13,-47,0
C15,4.286,-0.068,-1.407,0.000,0.000,0.000,51,2,5,0
F16,5.384,0.041,-2.162,0.000,0.000,0.000,-34,-7,21,0
C17,4.427,-0.393,-0.069,0.000,0.000,0.000,-2,-3,11,0
C18,3.279,-0.497,0.699,0.000,0.000,0.000,34,-14,46,0
H19,-2.722,-1.308,1.127,0.000,0.000,0.000,60,-30,-67,0
H20,-2.702,0.401,1.524,0.000,0.000,0.000,62,64,-27,0
H21,1.170,-0.645,2.113,0.000,0.000,0.000,-44,1,1,0
H22,0.946,0.211,-1.662,0.000,0.000,0.000,4,3,-21,0
H23,2.991,0.405,-3.036,0.000,0.000,0.000,-4,-6,22,0
H24,5.409,-0.555,0.346,0.000,0.000,0.000,3,2,3,0
H25,3.368,-0.748,1.748,0.000,0.000,0.000,3,2,-6,0

Sum of the work: 1741 meV. Energy above the relaxed shape: 2625 meV

# C=C[C@H](N/C=C/CO)C(F)F

atom,x (Å),y (Å),z (Å),dx (Å),dy (Å),dz (Å),Fx (meV/Å),Fy (meV/Å),Fz (meV/Å),work (meV)
C1,1.058,2.049,-0.368,-0.057,-0.065,0.056,2338,3025,1030,136
C2,1.531,0.869,-0.699,0.057,0.006,-0.003,-3935,1557,-649,107
C3,0.612,-0.080,-1.261,0.070,0.085,0.011,-3884,-1408,-1588,205
N4,0.384,-1.239,-0.457,0.054,0.069,-0.053,-463,-2361,3113,176
C5,-0.426,-1.240,0.738,0.018,-0.061,-0.003,-2313,8874,-3825,286
C6,-1.312,-0.109,1.088,-0.010,0.087,0.046,2211,-7049,1273,288
C7,-2.235,-0.274,2.302,-0.112,-0.040,0.016,6867,1573,772,410
O8,-1.895,0.839,3.226,-0.065,-0.015,0.067,3206,-581,-493,116
C9,1.014,-0.647,-2.613,-0.031,0.068,-0.021,-1697,-4026,1266,124
F10,2.176,-1.291,-2.378,-0.068,0.047,0.021,1416,-1074,275,70
F11,1.277,0.202,-3.504,0.025,-0.085,-0.030,494,3616,-2901,104
H12,1.823,2.786,0.057,0.012,-0.029,0.047,-1341,-946,-347,2
H13,0.085,2.485,-0.567,-0.031,0.014,0.066,21,-562,-104,8
H14,2.416,0.500,-0.463,-0.064,-0.020,0.015,4098,-1054,979,113
H15,-0.460,0.306,-1.411,-0.032,0.015,0.069,1609,134,128,20
H16,1.161,-1.896,-0.318,0.007,-0.023,-0.038,-332,714,-535,-1
H17,-0.361,-2.000,1.348,-0.012,0.023,-0.067,516,-3990,2803,143
H18,-1.432,0.660,0.438,-0.019,-0.015,0.029,-327,2274,-1556,37
H19,-2.030,-1.180,2.837,-0.054,0.011,0.040,-242,-717,-60,-1
H20,-3.162,-0.113,2.065,0.023,0.025,0.000,-5307,535,-1131,54
H21,-0.833,0.862,3.195,0.042,-0.039,-0.042,-3676,-20,168,80
H22,0.313,-1.456,-3.091,-0.047,-0.018,-0.062,738,1487,1384,74

Sum of the work: 2552 meV. Energy above the relaxed shape: 2524 meV

# O=C(Cc1ccc(Cl)cc1)OCF

atom,x (Å),y (Å),z (Å),dx (Å),dy (Å),dz (Å),Fx (meV/Å),Fy (meV/Å),Fz (meV/Å),work (meV)
O1,-0.548,-0.085,-2.731,0.000,0.000,0.000,1,-11,-8,0
C2,-0.400,0.649,-1.796,0.000,0.000,0.000,-9,22,10,0
C3,0.891,0.886,-1.057,0.000,0.000,0.000,-7,-14,-19,0
C4,0.932,0.035,0.189,0.000,0.000,0.000,14,4,2,0
C5,0.646,0.579,1.438,0.000,0.000,0.000,15,-48,-84,0
C6,0.664,-0.211,2.581,0.000,0.000,0.000,1296,-2583,-5842,0
C7,0.967,-1.560,2.464,0.000,0.000,0.000,21,6,-111,0
Cl8,1.000,-2.552,3.883,0.000,0.000,0.000,-9,14,4,0
C9,1.250,-2.127,1.229,0.000,0.000,0.000,7,-62,-15,0
C10,1.230,-1.324,0.096,0.000,0.000,0.000,-5,10,25,0
O11,-1.415,1.356,-1.221,0.000,0.000,0.000,7,-6,3,0
C12,-2.675,1.193,-1.810,0.000,0.000,0.000,6,3,-3,0
F13,-2.794,2.058,-2.860,0.000,0.000,0.000,-1,-4,4,0
H14,1.702,0.620,-1.731,0.000,0.000,0.000,-2,2,4,0
H15,0.965,1.939,-0.797,0.000,0.000,0.000,-2,8,1,0
H16,0.406,1.630,1.521,0.000,0.000,0.000,5,-11,11,0
H17,0.477,0.161,3.435,0.027,-0.050,-0.117,-1335,2644,6032,437
H18,1.483,-3.180,1.160,0.000,0.000,0.000,-1,26,-5,0
H19,1.446,-1.760,-0.871,0.000,0.000,0.000,1,-3,-8,0
H20,-2.798,0.182,-2.185,0.000,0.000,0.000,1,-1,-1,0
H21,-3.402,1.465,-1.054,0.000,0.000,0.000,-4,2,0,0

Sum of the work: 437 meV. Energy above the relaxed shape: 383 meV